## Bond dissociation enthalpies of CC(C)(C)CC=Cc1cccc(S(C)(=O)=O)c1 (computed, gas phase, 298.15 K, machine-learned potential, ±0.6 kcal/mol)

{"bond": "C-C", "radicals_formed": "[CH]=CCC(C)(C)C + CS(=O)(=O)c1c[c]ccc1", "bond_dissociation_enthalpy_kcal_per_mol": 117.9}
{"bond": "C-H", "radicals_formed": "CC(C)(C)CC=Cc1cc[c]c(S(C)(=O)=O)c1 + hydrogen atom ([H])", "bond_dissociation_enthalpy_kcal_per_mol": 114.8}
{"bond": "C-H", "radicals_formed": "CC(C)(C)CC=Cc1[c]c(S(C)(=O)=O)ccc1 + hydrogen atom ([H])", "bond_dissociation_enthalpy_kcal_per_mol": 113.6}
{"bond": "C-H", "radicals_formed": "CC(C)(C)CC=Cc1[c]ccc(S(C)(=O)=O)c1 + hydrogen atom ([H])", "bond_dissociation_enthalpy_kcal_per_mol": 113.2}
{"bond": "C-H", "radicals_formed": "CC(C)(C)CC=Cc1c[c]cc(S(C)(=O)=O)c1 + hydrogen atom ([H])", "bond_dissociation_enthalpy_kcal_per_mol": 113.1}
{"bond": "C-H", "radicals_formed": "CC(C)(C)C[C]=Cc1cccc(S(C)(=O)=O)c1 + hydrogen atom ([H])", "bond_dissociation_enthalpy_kcal_per_mol": 107.2}
{"bond": "C-H", "radicals_formed": "[CH2]S(=O)(=O)c1cccc(C=CCC(C)(C)C)c1 + hydrogen atom ([H])", "bond_dissociation_enthalpy_kcal_per_mol": 104.3}
{"bond": "C-H", "radicals_formed": "CC(C)(C)CC=[C]c1cccc(S(C)(=O)=O)c1 + hydrogen atom ([H])", "bond_dissociation_enthalpy_kcal_per_mol": 104.2}
{"bond": "C-H", "radicals_formed": "[CH2]C(C)(C)CC=Cc1cccc(S(C)(=O)=O)c1 + hydrogen atom ([H])", "bond_dissociation_enthalpy_kcal_per_mol": 102.5}
{"bond": "C-C", "radicals_formed": "[CH2]C(C)(C)C + [CH]=Cc1cccc(S(C)(=O)=O)c1", "bond_dissociation_enthalpy_kcal_per_mol": 102.1}
{"bond": "C-C", "radicals_formed": "methyl radical ([CH3]) + C[C](C)CC=Cc1cccc(S(C)(=O)=O)c1", "bond_dissociation_enthalpy_kcal_per_mol": 87.7}
{"bond": "C-S", "radicals_formed": "CC(C)(C)CC=Cc1c[c]ccc1 + C[S](=O)=O", "bond_dissociation_enthalpy_kcal_per_mol": 83.3}
{"bond": "C-H", "radicals_formed": "CC(C)(C)[CH]C=Cc1cccc(S(C)(=O)=O)c1 + hydrogen atom ([H])", "bond_dissociation_enthalpy_kcal_per_mol": 80.9}
{"bond": "C-S", "radicals_formed": "CC(C)(C)CC=Cc1cccc([S](=O)=O)c1 + methyl radical ([CH3])", "bond_dissociation_enthalpy_kcal_per_mol": 71.7}
{"bond": "C-C", "radicals_formed": "tert-butyl radical (C[C](C)C) + [CH2]C=Cc1cccc(S(C)(=O)=O)c1", "bond_dissociation_enthalpy_kcal_per_mol": 68.3}